A distorted molecule, computed positions (Å) and forces (eV/Å, ±0.009). Atoms in the order of the SMILES, hydrogens last

**CC#CC(CC(F)F)(OC)OC**

Energy above the relaxed shape: 2.482 eV

24
positions, forces
C 1.556 2.480 -2.339 -1.335 -0.828 -0.356
C 1.058 1.463 -1.361 -0.927 -1.131 -0.173
C 0.547 0.574 -0.678 2.423 3.238 -1.896
C 0.150 -0.422 0.237 -5.659 -0.992 0.296
C -0.827 -1.411 -0.551 1.030 1.701 2.213
C -1.505 -2.398 0.338 11.951 -4.770 -2.252
F -2.517 -2.049 0.756 -13.160 5.019 4.884
F -1.759 -3.489 -0.464 0.163 -1.054 -0.511
O 1.057 -1.183 0.834 1.672 0.135 0.112
C 2.003 -0.403 1.575 0.858 -2.473 1.750
O -0.693 0.157 1.330 1.917 -0.468 0.011
C -1.689 1.068 1.021 -3.389 -2.952 2.221
H 0.869 3.317 -2.375 0.000 0.340 0.493
H 1.551 2.177 -3.415 0.329 -0.456 1.073
H 2.518 2.792 -2.015 0.810 0.437 -0.053
H -1.564 -0.883 -1.113 -0.413 0.446 -0.416
H -0.158 -1.889 -1.155 1.363 -1.482 -1.941
H -0.918 -2.761 1.263 0.297 0.240 -1.784
H 1.462 -0.080 2.499 0.940 0.224 -0.841
H 2.530 0.348 1.007 -0.478 0.515 -0.247
H 2.801 -1.183 1.823 -1.060 1.151 0.071
H -1.423 1.848 0.441 1.280 2.681 -1.876
H -2.546 0.517 0.493 0.849 0.859 0.645
H -2.095 1.431 2.025 0.539 -0.381 -1.421